**Computed electron affinities of radicals (gas phase, 298.15 K, machine-learned potential, ±2 kJ/mol)**

radical,anion,electron affinity (kJ/mol)
[CH2]C(=O)Oc1ccc(N)cc1Br,[CH2-]C(=O)Oc1ccc(N)cc1Br,212
CC(=O)Oc1ccc([NH])cc1Br,CC(=O)Oc1ccc([NH-])cc1Br,205
[CH2]C(=O)Oc1ccc(S(C)(=O)=O)c(C)c1,[CH2-]C(=O)Oc1ccc(S(C)(=O)=O)c(C)c1,252
[CH2]S(=O)(=O)c1ccc(OC(C)=O)cc1C,[CH2-]S(=O)(=O)c1ccc(OC(C)=O)cc1C,241
[CH2]C(=O)Oc1ccc(S(C)(=O)=O)cc1C=O,[CH2-]C(=O)Oc1ccc(S(C)(=O)=O)cc1C=O,283
[CH2]S(=O)(=O)c1ccc(OC(C)=O)c(C=O)c1,[CH2-]S(=O)(=O)c1ccc(OC(C)=O)c(C=O)c1,260
[CH2]C(=O)Oc1ccc(S)cc1C(C)(C)C,[CH2-]C(=O)Oc1ccc(S)cc1C(C)(C)C,232
CC(=O)Oc1ccc([S])cc1C(C)(C)C,CC(=O)Oc1ccc([S-])cc1C(C)(C)C,240
[CH2]C(=O)c1cc(C(N)=O)ccc1S(C)(=O)=O,[CH2-]C(=O)c1cc(C(N)=O)ccc1S(C)(=O)=O,262
CC(=O)c1cc(C([NH])=O)ccc1S(C)(=O)=O,CC(=O)c1cc(C([NH-])=O)ccc1S(C)(=O)=O,352
[CH2]S(=O)(=O)c1ccc(C(N)=O)cc1C(C)=O,[CH2-]S(=O)(=O)c1ccc(C(N)=O)cc1C(C)=O,266
[CH2]C(=O)c1cc(O)ccc1C(N)=O,[CH2-]C(=O)c1cc(O)ccc1C(N)=O,272
CC(=O)c1cc([O])ccc1C(N)=O,CC(=O)c1cc([O-])ccc1C(N)=O,293
CC(=O)c1cc(O)ccc1C([NH])=O,CC(=O)c1cc(O)ccc1C([NH-])=O,326
[CH2]C(=O)c1ccc(C(N)=O)cc1C#N,[CH2-]C(=O)c1ccc(C(N)=O)cc1C#N,252
CC(=O)c1ccc(C([NH])=O)cc1C#N,CC(=O)c1ccc(C([NH-])=O)cc1C#N,355
[CH2]C(=O)c1ccc(CN)c(C#N)c1,[CH2-]C(=O)c1ccc(CN)c(C#N)c1,244
[CH2]C(=O)c1ccc(CO)c(C(C)(C)C)c1,[CH2-]C(=O)c1ccc(CO)c(C(C)(C)C)c1,214
CC(=O)c1ccc(C[O])c(C(C)(C)C)c1,CC(=O)c1ccc(C[O-])c(C(C)(C)C)c1,243
[CH2]C(=O)c1ccc(N)cc1C(C)C,[CH2-]C(=O)c1ccc(N)cc1C(C)C,194
CC(=O)c1ccc([NH])cc1C(C)C,CC(=O)c1ccc([NH-])cc1C(C)C,230
[CH2]C(=O)c1ccc(N)cc1Cl,[CH2-]C(=O)c1ccc(N)cc1Cl,192
CC(=O)c1ccc([NH])cc1Cl,CC(=O)c1ccc([NH-])cc1Cl,251
[CH2]C(=O)c1ccc([N+](=O)[O-])c(C(F)(F)F)c1,[CH2-]C(=O)c1ccc([N+](=O)[O-])c(C(F)(F)F)c1,272